# Deprotonation enthalpies of SC1CC(Cl)CO1 (calculated, isolated molecules, 298.15 K, machine-learned potential, ±0.019 eV)

ion formed: atom, deprotonation enthalpy (eV)
- [S-]C1CC(Cl)CO1: S, 14.852